**Conformers, computed (gas phase, atoms numbered as in the SMILES, hydrogens last, ±0.4 kJ/mol)**

NC(=O)/N=C/C=C/c1ccncc1

| conformer | shape | relative energy (kJ/mol) |
| --- | --- | --- |
| 1 | H14-N1-C2-O3 1°; N1-C2-N4-C5 -179°; N4-C5-C6-C7 -180°; C6-C7-C8-C9 -3° | 0.0 |
| 2 | H14-N1-C2-O3 -179°; N1-C2-N4-C5 179°; N4-C5-C6-C7 -2°; C6-C7-C8-C9 -5° | 10.9 |

NC(=O)/N=C/C=C\c1ccncc1

| conformer | shape | relative energy (kJ/mol) |
| --- | --- | --- |
| 1 | H14-N1-C2-O3 178°; N1-C2-N4-C5 -174°; N4-C5-C6-C7 173°; C6-C7-C8-C9 -39° | 0.0 |
| 2 | H14-N1-C2-O3 0°; N1-C2-N4-C5 177°; N4-C5-C6-C7 27°; C6-C7-C8-C9 45° | 17.8 |